# Isomers (computed, isolated molecules, 298.15 K)

## C7H8O5 (±0.01 eV)

isomer: enthalpy above the lowest of these (eV)
O=C(O)C/C=C\C(=O)CC(=O)O: 0.022
O=C(O)C/C=C/C(=O)CC(=O)O: 0.000

## C18H25N5O (±0.04 eV)

C[C@H](C1CCNCC1)[C@]1(C#N)Cc2nc(N)ccc2[C@H](/C=N\O)C1: 0.787
CC(C)[C@H]1CC[C@H](/N=C\c2cocn2)C[C@@H]1N(C)c1ccncn1: 0.344
CO[C@H](c1ccncn1)N(CCC1CCCCC1)c1ccncn1: 0.000